# Computed isomers (gas phase, 298.15 K)

## C6H7ClO2 (±0.008 eV)

isomer: relative enthalpy (eV)
O=C(O)/C=C(/Cl)C1CC1: 0.000
O=C(O)/C=C(\Cl)C1CC1: 0.161

## C12H13NO2 (±0.03 eV)

C=CCCC(=O)/N=C/Oc1ccccc1: 1.172
N#Cc1ccc(CC(=O)CCCO)cc1: 0.419
C=CC/C(O)=C/C(=O)Cc1ccncc1: 0.897
O=C(/C=C(\O)C1CC1)Cc1ccncc1: 1.118
COCCC(=O)Cc1ccc(C#N)cc1: 0.887
C#CCNC(=O)Cc1ccc(OC)cc1: 1.939
CC(=O)/C=N/C(=O)CCc1ccccc1: 0.507
NC(=O)C/C=C\C(=O)Cc1ccccc1: 0.000
C=C(C)CC(=O)C(=O)Cc1ccncc1: 1.007
C=CC/C=N/C(=O)COc1ccccc1: 1.603
CC(=O)C/C=N\C(=O)Cc1ccccc1: 0.398
Cc1ccc(CC(=O)/N=C\[C@H]2CO2)cc1: 1.641

## C5H9NO2 (±0.016 eV)

CC(=O)O/C(C)=C\N: 0.535
CCC(=O)NCC=O: 0.225
O=NOCC1CCC1: 3.823
O=C(O)[C@H]1CCCN1: 0.000

## C11H14OS (±0.01 eV)

O=C[C@@H]1CC[C@@H](c2cccs2)CC1: 0.000
O=C[C@@H]1CC[C@H](c2cccs2)CC1: 0.019

## C12H12O3 (±0.011 eV)

COc1ccc(/C=C/C=C/C(=O)O)cc1: 0.000
COc1ccc(/C=C\C=C/C(=O)O)cc1: 0.198
COc1ccc(/C=C\C=C\C(=O)O)cc1: 0.119
COc1ccc(/C=C/C=C\C(=O)O)cc1: 0.048

## C9H14N2 (±0.02 eV)

CC(C)(C)c1cncc(N)c1: 0.000
C=C[C@H]1CC[C@H](N)C[C@H]1C#N: 0.665